**Calculated conformers (gas phase, atoms numbered as in the SMILES, hydrogens last, from a machine-learned potential, ±0.004 eV)**

C=C[C@H](OC/C=C/C(C)(C)C)c1ccc(N)cc1:

| conformer | shape | relative energy (eV) |
| --- | --- | --- |
| 1 | C1-C2-C3-O4 131°; C2-C3-O4-C5 150°; C3-O4-C5-C6 66°; O4-C5-C6-C7 -126°; C6-C7-C8-C9 -126° | 0.000 |
| 2 | C1-C2-C3-O4 -123°; C2-C3-O4-C5 177°; C3-O4-C5-C6 -63°; O4-C5-C6-C7 118°; C6-C7-C8-C9 -2° | 0.001 |
| 3 | C1-C2-C3-O4 2°; C2-C3-O4-C5 172°; C3-O4-C5-C6 -175°; O4-C5-C6-C7 -124°; C6-C7-C8-C9 -122° | 0.024 |
| 4 | C1-C2-C3-O4 -2°; C2-C3-O4-C5 164°; C3-O4-C5-C6 -81°; O4-C5-C6-C7 -7°; C6-C7-C8-C9 -120° | 0.024 |
| 5 | C1-C2-C3-O4 2°; C2-C3-O4-C5 172°; C3-O4-C5-C6 -178°; O4-C5-C6-C7 1°; C6-C7-C8-C9 0° | 0.031 |

C=C[C@H](OC/C=C\C(C)(C)C)c1ccc(N)cc1:

| conformer | shape | relative energy (eV) |
| --- | --- | --- |
| 1 | C1-C2-C3-O4 2°; C2-C3-O4-C5 179°; C3-O4-C5-C6 -62°; O4-C5-C6-C7 139°; C6-C7-C8-C9 -124° | 0.000 |
| 2 | C1-C2-C3-O4 2°; C2-C3-O4-C5 176°; C3-O4-C5-C6 -60°; O4-C5-C6-C7 -59°; C6-C7-C8-C9 -150° | 0.028 |
| 3 | C1-C2-C3-O4 -125°; C2-C3-O4-C5 171°; C3-O4-C5-C6 174°; O4-C5-C6-C7 -140°; C6-C7-C8-C9 -55° | 0.048 |
| 4 | C1-C2-C3-O4 -124°; C2-C3-O4-C5 172°; C3-O4-C5-C6 176°; O4-C5-C6-C7 -137°; C6-C7-C8-C9 -56° | 0.050 |
| 5 | C1-C2-C3-O4 -124°; C2-C3-O4-C5 66°; C3-O4-C5-C6 69°; O4-C5-C6-C7 -141°; C6-C7-C8-C9 -121° | 0.073 |